## Calculated geometry (gas phase, Å, at the energy minimum)

30
C9H19NO
H -0.7358 1.4695 -0.8810
C 1.3861 -0.1977 0.4880
H -2.2475 0.3345 -3.2713
H -0.4779 1.8838 -2.5769
H -1.4730 -2.0400 -2.5240
H 3.0827 1.4992 1.8244
C 2.9717 0.5093 2.2708
H -0.4829 0.4139 2.5214
C -0.0738 -1.0871 -1.2369
H 1.4984 0.7882 0.0158
H 0.7073 1.0009 3.6693
H 3.1450 0.6056 3.3424
C -2.5414 -0.5952 -1.3521
C -1.4590 -1.6616 -1.5009
H 0.6986 -1.7912 -1.5456
H 1.5048 -1.0469 2.4340
H 0.5120 1.8224 2.1217
C -2.1967 0.6124 -2.2164
H -0.6543 -0.2861 0.5357
C 1.5836 -0.0514 1.9899
H -3.5119 -1.0067 -1.6298
H 2.1752 -0.8315 0.0759
C -0.7865 1.0830 -1.9080
C 0.5152 0.8438 2.6078
H -1.6322 -2.4998 -0.8271
H -2.6284 -0.2843 -0.3068
O 0.1603 0.0443 -2.0889
H 3.7496 -0.1332 1.8579
H -2.9031 1.4280 -2.0525
N 0.1140 -0.8259 0.1631

Structure: CC(C)CN[C@H]1CCCCO1